Calculated positions (Å), relaxed molecules. Atoms in the order of the SMILES, hydrogens last

**CC(=O)Cc1ccc(CCO)s1**

atom x y z
C1 -1.087 3.435 0.325
C2 0.312 3.379 -0.229
O3 1.157 4.195 0.060
C4 0.632 2.226 -1.172
C5 0.520 0.904 -0.471
C6 1.339 0.405 0.501
C7 0.904 -0.857 0.997
C8 -0.247 -1.305 0.407
C9 -0.937 -2.615 0.610
C10 -0.493 -3.653 -0.418
O11 0.892 -3.922 -0.337
S12 -0.790 -0.171 -0.772
H13 -1.280 2.548 0.929
H14 -1.814 3.434 -0.488
H15 -1.207 4.328 0.931
H16 -0.055 2.261 -2.019
H17 1.644 2.377 -1.542
H18 2.218 0.926 0.851
H19 1.415 -1.415 1.769
H20 -2.020 -2.496 0.553
H21 -0.694 -2.983 1.607
H22 -0.766 -3.315 -1.423
H23 -0.995 -4.599 -0.229
H24 1.356 -3.087 -0.442

Bonds of each atom but hydrogen, with their lengths:
C1: C2 1.506, H13 1.090, H14 1.091, H15 1.086
C2: C1 1.506, O3 1.210, C4 1.524
O3: C2 1.210
C4: C2 1.524, C5 1.501, H16 1.091, H17 1.088
C5: C4 1.501, C6 1.365, S12 1.721
C6: C5 1.365, C7 1.424, H18 1.080
C7: C6 1.424, C8 1.369, H19 1.081
C8: C7 1.369, C9 1.494, S12 1.724
C9: C8 1.494, C10 1.527, H20 1.091, H21 1.090
C10: C9 1.527, O11 1.413, H22 1.095, H23 1.087
O11: C10 1.413, H24 0.961
S12: C5 1.721, C8 1.724

Double bond: C2=O3
Aromatic bonds: C5:C6, C5:S12, C6:C7, C7:C8, C8:S12

**C/N=C(/CB(O)O)C1CC1**

atom x y z
C1 -1.246 -1.730 1.622
N2 -0.214 -1.463 0.629
C3 -0.156 -0.320 0.056
C4 0.916 -0.091 -0.982
B5 2.168 -1.085 -0.987
O6 3.274 -0.789 -1.739
O7 2.184 -2.235 -0.293
C8 -1.104 0.785 0.345
C9 -1.320 1.912 -0.636
C10 -0.572 2.178 0.626
H11 -2.245 -1.677 1.188
H12 -1.194 -1.026 2.455
H13 -1.099 -2.732 2.013
H14 1.267 0.943 -0.927
H15 0.436 -0.166 -1.965
H16 3.200 0.043 -2.204
H17 1.330 -2.292 0.183
H18 -1.972 0.510 0.924
H19 -0.761 1.886 -1.559
H20 -2.326 2.291 -0.723
H21 0.496 2.322 0.564
H22 -1.063 2.735 1.408

Bonds of each atom but hydrogen, with their lengths:
C1: N2 1.457, H11 1.090, H12 1.092, H13 1.086
N2: C1 1.457, C3 1.280
C3: N2 1.280, C4 1.510, C8 1.484
C4: C3 1.510, B5 1.599, H14 1.093, H15 1.097
B5: C4 1.599, O6 1.370, O7 1.343
O6: B5 1.370, H16 0.956
O7: B5 1.343, H17 0.979
C8: C3 1.484, C9 1.510, C10 1.517, H18 1.079
C9: C8 1.510, C10 1.491, H19 1.079, H20 1.079
C10: C8 1.517, C9 1.491, H21 1.079, H22 1.078

Double bond: N2=C3

**OCCC1CCCC1**

atom x y z
O1 -1.057 -0.845 -2.677
C2 -1.866 -0.202 -1.698
C3 -1.424 -0.687 -0.333
C4 0.024 -0.366 -0.008
C5 0.459 -0.820 1.383
C6 1.795 -0.105 1.601
C7 1.672 1.226 0.820
C8 0.355 1.127 0.026
H9 -1.347 -0.559 -3.543
H10 -1.753 0.884 -1.764
H11 -2.920 -0.444 -1.853
H12 -2.073 -0.226 0.419
H13 -1.586 -1.766 -0.280
H14 0.666 -0.848 -0.750
H15 0.533 -1.904 1.475
H16 -0.279 -0.475 2.113
H17 2.016 0.051 2.656
H18 2.605 -0.707 1.189
H19 2.519 1.356 0.148
H20 1.666 2.086 1.488
H21 -0.445 1.653 0.556
H22 0.434 1.569 -0.967

Bonds of each atom but hydrogen, with their lengths:
O1: C2 1.424, H9 0.957
C2: O1 1.424, C3 1.515, H10 1.094, H11 1.092
C3: C2 1.515, C4 1.518, H12 1.095, H13 1.092
C4: C3 1.518, C5 1.527, C8 1.530, H14 1.093
C5: C4 1.527, C6 1.531, H15 1.090, H16 1.094
C6: C5 1.531, C7 1.548, H17 1.089, H18 1.090
C7: C6 1.548, C8 1.541, H19 1.089, H20 1.089
C8: C4 1.530, C7 1.541, H21 1.094, H22 1.090